Bond dissociation enthalpy by substituent, computed (gas phase, 298.15 K, ±0.5 kcal/mol):

substituent	molecule	product	bond dissociation enthalpy (kcal/mol)
hydroxymethyl	NC(C(=O)OCCO)C1CC1	[NH2] + O=C([CH]C1CC1)OCCO	76.2
formyl	NC(C(=O)OCC=O)C1CC1	[NH2] + O=CCOC(=O)[CH]C1CC1	76.6
dimethylamino	CN(C)COC(=O)C(N)C1CC1	CN(C)COC(=O)[CH]C1CC1 + [NH2]	76.7
ethynyl	C#CCOC(=O)C(N)C1CC1	C#CCOC(=O)[CH]C1CC1 + [NH2]	76.8
H	COC(=O)C(N)C1CC1	COC(=O)[CH]C1CC1 + [NH2]	76.8
methyl	CCOC(=O)C(N)C1CC1	CCOC(=O)[CH]C1CC1 + [NH2]	76.9
isopropyl	CC(C)COC(=O)C(N)C1CC1	CC(C)COC(=O)[CH]C1CC1 + [NH2]	77.0
tert-butyl	CC(C)(C)COC(=O)C(N)C1CC1	CC(C)(C)COC(=O)[CH]C1CC1 + [NH2]	77.4